## Computed bonds broken and formed (isolated molecules, 298.15 K, bond dissociation enthalpies in kJ/mol, ±2 kJ/mol)

C1NC2CSOC2N1 + Cl -> ClC1NC2CSOC2N1 + [H][H]; broken C-H in C1NC2CSOC2N1 386.4, Cl-H in Cl 431.1; formed C-Cl in ClC1NC2CSOC2N1 348.0, H-H in [H][H] 435.4; ΔH 817.5 - 783.4 = 34.1 kJ/mol